Binding of pairs of molecules, calculated (isolated molecules, best geometry found, against the relaxed molecules far apart, machine-learned potential, ±0.1 kcal/mol)

pair	energy gained on contact (kcal/mol)	closest contact
NC(=S)NCO with methane, C	0.7	H···H 2.52 Å
pyridinium, c1cc[nH+]cc1 with hydrogen, [H][H]	2.1	H···H 2.05 Å
cyclopentane, C1CCCC1 with tetrahydrofuran, C1CCOC1	3.3	H···H 2.42 Å
C=C/C=C/CO with ethylene, C=C	3.5	H···C 2.50 Å
hydrogen chloride, Cl with furan, c1ccoc1	3.9	H···O 1.99 Å
C=C(C)C(C)=O with fluoroform, FC(F)F	4.6	O···H 2.31 Å
C=C[C@@H](O)CCl with pyrrole, c1cc[nH]c1	5.9	O···H 2.05 Å
C=C(O)CC with acetonitrile, CC#N	6.2	H···N 1.99 Å
uracil, O=c1cc[nH]c(=O)[nH]1 with bromine, BrBr	6.5	O···Br 2.65 Å
C[C@@H](C#N)CCl with acetone, CC(C)=O	7.1	H···O 2.44 Å
N=CC(=O)O with water, O	7.4	H···O 1.78 Å
dimethyl sulfone, CS(C)(=O)=O with urea, NC(N)=O	12.1	O···H 1.93 Å